**Reaction enthalpies from bond strengths, computed (gas phase, 298.15 K, bond dissociation enthalpies in kJ/mol, ±2 kJ/mol)**

CC(=O)C1CNCCO1 + N (ammonia) -> CN (methylamine) + O=CC1CNCCO1: ΔH 75.8 kJ/mol
  broken: C-C in CC(=O)C1CNCCO1 356.1, N-H in N (ammonia) 448.6
  formed: C-N in CN (methylamine) 352.4, C-H in O=CC1CNCCO1 376.5

CC(C)N1CCOCC1 + CCl (chloromethane) -> CC1CN(C(C)C)CCO1 + Cl (hydrogen chloride): ΔH -51.2 kJ/mol
  broken: C-H in CC(C)N1CCOCC1 405.1, C-Cl in CCl (chloromethane) 349.7
  formed: C-C in CC1CN(C(C)C)CCO1 374.9, H-Cl in Cl (hydrogen chloride) 431.1

CC1CN(Br)CCO1 + O (water) -> OCC1CN(Br)CCO1 + [H][H] (hydrogen): ΔH 90.7 kJ/mol
  broken: C-H in CC1CN(Br)CCO1 430.9, O-H in O (water) 496.4
  formed: C-O in OCC1CN(Br)CCO1 401.2, H-H in [H][H] (hydrogen) 435.4

CC1CN(CN)CCO1 + OO (hydrogen peroxide) -> NCN1CCOC(CO)C1 + O (water): ΔH -258.7 kJ/mol
  broken: C-H in CC1CN(CN)CCO1 430.4, O-O in OO (hydrogen peroxide) 209.5
  formed: C-O in NCN1CCOC(CO)C1 402.2, H-O in O (water) 496.4